Calculated electron affinities of radicals (gas phase, 298.15 K, ±0.02 eV)

radical: anion | electron affinity (eV)
[CH2]S(=O)C(C=C)S(C)=O: C=CC(S([CH2-])=O)S(C)=O | 2.318
C=C[C](S(C)=O)S(C)=O: C=C[C-](S(C)=O)S(C)=O | 2.438